Calculated positions (Å), relaxed molecules. Atoms in no particular order

atom x y z
O1 -1.312 0.873 2.285
H2 -1.125 -2.851 1.834
C3 -1.079 0.847 -0.069
H4 0.362 4.846 -0.093
C5 0.384 -0.619 1.514
H6 1.310 -0.078 1.300
H7 1.444 -2.966 -2.386
C8 -0.736 0.382 1.331
H9 -1.634 2.647 1.488
H10 0.849 4.149 -1.680
C11 0.039 -3.978 -1.125
H12 -0.983 2.662 -1.230
H13 -2.147 0.695 -0.231
C14 -0.689 -3.959 0.057
H15 -1.338 -4.785 0.302
C16 -0.788 2.337 -0.207
C17 1.084 4.224 -0.620
Cl18 -0.106 -5.333 -2.191
H19 0.391 -0.915 2.561
O20 -1.496 3.152 0.672
C21 1.002 -1.846 -0.600
C22 0.281 -1.806 0.593
O23 1.719 1.656 -0.864
H24 2.091 4.605 -0.481
H25 -0.521 0.302 -0.825
C26 -0.563 -2.869 0.909
H27 1.652 -1.018 -0.858
C28 0.886 -2.930 -1.463
S29 1.021 2.577 0.077

Bonds of each atom but hydrogen, with their lengths:
O1: C8 1.218
C3: C8 1.515, H13 1.091, C16 1.524, H25 1.086
C5: H6 1.094, C8 1.513, H19 1.088, C22 1.506
C8: O1 1.218, C3 1.515, C5 1.513
C11: C14 1.388, Cl18 1.730, C28 1.389
C14: C11 1.388, H15 1.079, C26 1.389
C16: C3 1.524, H12 1.091, O20 1.392, S29 1.847
C17: H4 1.089, H10 1.088, H24 1.086, S29 1.790
Cl18: C11 1.730
O20: H9 0.969, C16 1.392
C21: C22 1.395, H27 1.084, C28 1.390
C22: C5 1.506, C21 1.395, C26 1.394
O23: S29 1.490
C26: H2 1.082, C14 1.389, C22 1.394
C28: H7 1.079, C11 1.389, C21 1.390
S29: C16 1.847, C17 1.790, O23 1.490

Double bonds: O1=C8, O23=S29
Aromatic bonds: C11:C14, C11:C28, C14:C26, C21:C22, C21:C28, C22:C26

C16 [C@H]: H12, O20, C3 anticlockwise seen from S29

SMILES: C[S@](=O)[C@H](O)CC(=O)Cc1ccc(Cl)cc1

Atoms in the order of the SMILES: C17, S29, O23, C16, O20, C3, C8, O1, C5, C22, C21, C28, C11, Cl18, C14, C26

atom x y z
H1 2.207 1.251 -0.813
N2 -1.396 0.634 -0.417
C3 -2.456 -0.126 -0.035
H4 -3.656 0.133 1.692
C5 -3.538 0.604 0.719
H6 -3.329 1.663 0.853
H7 0.734 2.417 -3.855
H8 -4.473 0.487 0.176
C9 0.134 0.976 -2.212
C10 2.057 0.414 -0.145
H11 3.641 -1.309 2.308
O12 -2.532 -1.316 -0.285
C13 0.870 -0.308 -0.203
H14 -0.238 -1.960 0.599
C15 2.867 -1.029 1.608
C16 3.052 0.055 0.760
H17 -0.655 -0.857 -1.584
C18 0.687 -1.399 0.649
H19 3.973 0.621 0.796
C20 -0.268 0.062 -1.140
C21 1.680 -1.756 1.550
H22 1.533 -2.605 2.203
C23 0.456 1.747 -3.079
H24 -1.348 1.599 -0.144

Bonds of each atom but hydrogen, with their lengths:
N2: C3 1.359, C20 1.457, H24 1.004
C3: N2 1.359, C5 1.507, O12 1.218
C5: C3 1.507, H4 1.087, H6 1.088, H8 1.088
C9: C20 1.465, C23 1.204
C10: H1 1.081, C13 1.391, C16 1.392
O12: C3 1.218
C13: C10 1.391, C18 1.396, C20 1.520
C15: H11 1.080, C16 1.389, C21 1.393
C16: C10 1.392, C15 1.389, H19 1.082
C18: C13 1.396, H14 1.083, C21 1.388
C20: N2 1.457, C9 1.465, C13 1.520, H17 1.092
C21: C15 1.393, C18 1.388, H22 1.081
C23: H7 1.062, C9 1.204

Double bond: C3=O12
Triple bond: C9#C23
Aromatic bonds: C10:C13, C10:C16, C13:C18, C15:C16, C15:C21, C18:C21

C20 [C@H]: H17, N2, C13 anticlockwise seen from C9

SMILES: C#C[C@H](NC(C)=O)c1ccccc1

Atoms in the order of the SMILES: C23, C9, C20, N2, C3, C5, O12, C13, C10, C16, C15, C21, C18